## Calculated reaction thermochemistry (isolated molecules, 298.15 K, from a machine-learned potential, ±0.9 kcal/mol)

reaction	heat of reaction (kcal/mol)	ΔG (kcal/mol)
c1ccc(Oc2cccc3c2CC3)cc1 + nitric acid, O[N+](=O)[O-] -> O=[N+]([O-])c1ccc(Oc2cccc3c2CC3)cc1 + water, O	-31.1	-29.5
c1ccc(Oc2cccc3c2CC3)cc1 + chlorine, ClCl -> Clc1cc2c(c(Oc3ccccc3)c1)CC2 + hydrogen chloride, Cl	-29.4	-28.8
c1ccc(Oc2cccc3c2CC3)cc1 + nitric acid, O[N+](=O)[O-] -> O=[N+]([O-])c1ccccc1Oc1cccc2c1CC2 + water, O	-25.6	-23.8
c1ccc(Oc2cccc3c2CC3)cc1 + chlorine, ClCl -> ClC1Cc2c(Oc3ccccc3)cccc21 + hydrogen chloride, Cl	-30.1	-29.5